Enthalpies of isomers of C6H12N2O, computed (gas phase, 298.15 K, machine-learned potential, ±0.008 eV)

isomer: relative enthalpy (eV)
CC(C)[N@@]1C[C@H]1C(N)=O: 0.189
CC(C)[N@@]1C[C@@H]1C(N)=O: 0.000